**Geometry and vibrations (calculated, gas phase, Å, at the energy minimum)**

CP(C)[C@H]1O[C@@H]1[Si](C)(C)C, C7H17OPSi:

Frequencies (harmonic, cm-1): 33, 63, 72, 106, 147, 154, 161, 166, 177, 185, 198, 207, 211, 234, 253, 277, 326, 344, 442, 614, 672, 680, 685, 702, 713, 716, 732, 772, 784, 835, 836, 866, 868, 876, 891, 902, 924, 973, 1082, 1127, 1247, 1285, 1289, 1292, 1297, 1312, 1326, 1390, 1458, 1461, 1463, 1467, 1470, 1471, 1473, 1479, 1479, 1487, 3028, 3029, 3029, 3031, 3034, 3084, 3096, 3110, 3112, 3113, 3114, 3116, 3118, 3123, 3124, 3126, 3131
Zero-point energy: 6.117 eV
Entropy at 298.15 K (vibrations below 60 cm^-1 counted as 60): 515.7 J/(mol K)
Rotational constants (GHz): 1.835, 0.471, 0.460

27
CP(C)[C@H]1O[C@@H]1[Si](C)(C)C C7H17OPSi
C 2.690 -1.285 2.407
H -1.972 3.178 0.242
H 3.310 -2.106 2.764
H 0.114 0.261 1.738
C 1.932 -2.661 0.098
H -0.342 2.695 0.713
H -2.965 -0.622 -1.687
H 2.432 -1.887 -0.485
C -1.353 2.327 0.530
C -2.987 0.163 -0.930
H 0.099 2.261 -2.404
C -0.026 -0.234 -0.397
H 2.663 -3.410 0.401
C 0.522 -0.385 0.963
H -3.256 -0.296 0.022
H -3.782 0.861 -1.200
H -1.606 2.574 -2.740
C -0.889 1.803 -2.454
H 1.180 -3.158 -0.512
H 2.411 -0.677 3.267
H 0.081 -1.109 -1.037
H -1.747 1.931 1.467
P 1.176 -1.967 1.618
O 1.269 0.327 -0.027
H -0.873 1.054 -3.247
H 3.262 -0.676 1.707
Si -1.342 1.037 -0.815

CS[C@H]1Cc2c(C(C)=O)cnc(CN)c2[C@](Br)(CN)O1, C13H18BrN3O2S:

Frequencies (harmonic, cm-1): 34, 40, 63, 66, 80, 106, 112, 118, 128, 133, 159, 161, 171, 177, 209, 251, 260, 270, 274, 288, 317, 328, 338, 352, 368, 406, 426, 471, 484, 523, 555, 578, 595, 610, 626, 658, 726, 742, 785, 817, 829, 870, 894, 906, 922, 951, 952, 974, 981, 982, 994, 1017, 1035, 1043, 1050, 1072, 1090, 1126, 1138, 1158, 1173, 1210, 1222, 1266, 1277, 1289, 1301, 1317, 1327, 1344, 1352, 1366, 1391, 1395, 1404, 1409, 1436, 1455, 1473, 1479, 1486, 1489, 1494, 1497, 1538, 1591, 1620, 1652, 1665, 1744, 3043, 3048, 3048, 3056, 3068, 3078, 3122, 3129, 3132, 3139, 3153, 3158, 3166, 3188, 3484, 3487, 3571, 3588
Zero-point energy: 8.314 eV
Entropy at 298.15 K (vibrations below 60 cm^-1 counted as 60): 633.0 J/(mol K)
Rotational constants (GHz): 0.272, 0.239, 0.165

38
CS[C@H]1Cc2c(C(C)=O)cnc(CN)c2[C@](Br)(CN)O1 C13H18BrN3O2S
C 1.688 0.050 -1.387
C 0.062 0.080 0.835
S 3.073 -0.063 -2.511
H 0.835 0.487 -1.907
Br 2.031 1.535 2.291
C 1.038 1.223 0.595
O 0.627 -3.965 -0.484
C 0.260 -1.152 0.193
C -1.650 -4.501 -0.105
C -1.697 -1.952 1.324
N -1.903 -0.787 1.929
C 0.426 2.571 0.193
H -0.584 2.105 2.639
H 1.275 3.182 -0.112
H -2.711 3.019 2.112
C -1.433 1.458 2.450
N -2.420 2.177 1.631
H -3.246 1.596 1.548
H 2.097 1.861 -3.583
H -2.524 -4.008 -0.528
H -1.423 2.284 -0.564
H -1.902 -4.815 0.908
H 3.255 2.325 -2.307
H -2.419 -2.726 1.546
C 1.354 -1.306 -0.827
H -1.392 -5.379 -0.688
H -1.830 1.132 3.413
H -0.471 3.188 -1.532
H 3.841 1.711 -3.865
C -1.038 0.206 1.708
C -0.453 -3.581 -0.082
C -0.630 -2.204 0.472
C 3.054 1.632 -3.119
N -0.482 2.376 -0.931
H 2.242 -1.748 -0.370
H 1.038 -1.979 -1.620
O 2.061 0.910 -0.306
H -0.049 3.058 1.041

C#C[C@H]1COC(=O)[C@H]1c1ccc([N+](=O)[O-])cc1, C12H9NO4:

Frequencies (harmonic, cm-1): 32, 46, 57, 72, 114, 115, 151, 196, 202, 254, 302, 334, 384, 417, 434, 489, 492, 526, 548, 580, 638, 659, 668, 670, 696, 713, 733, 768, 824, 850, 866, 877, 903, 917, 985, 996, 1036, 1048, 1059, 1078, 1096, 1127, 1135, 1182, 1207, 1212, 1234, 1266, 1278, 1326, 1339, 1348, 1362, 1387, 1406, 1450, 1529, 1538, 1587, 1651, 1656, 1857, 2181, 3056, 3072, 3114, 3153, 3183, 3193, 3236, 3236, 3458
Zero-point energy: 5.194 eV
Entropy at 298.15 K (vibrations below 60 cm^-1 counted as 60): 504.6 J/(mol K)
Rotational constants (GHz): 0.898, 0.285, 0.248

26
C#C[C@H]1COC(=O)[C@H]1c1ccc([N+](=O)[O-])cc1 C12H9NO4
H -1.897 -1.597 0.665
H -1.510 1.984 -0.739
C 2.607 -0.556 -0.400
H -3.225 2.186 -0.306
C -1.630 -0.701 0.109
C -2.384 -0.695 -1.215
H -0.049 2.195 3.353
C 0.428 -0.157 -1.278
H 2.260 0.299 -2.326
N 4.067 -0.493 -0.553
O -2.815 0.564 -1.489
C 1.807 -0.093 -1.430
C -0.661 1.728 2.621
H -0.203 0.184 -2.088
O 4.507 0.010 -1.576
H 2.742 -1.440 1.541
H 0.270 -1.535 1.812
H -3.159 0.325 1.209
C -0.137 -0.669 -0.110
C -2.424 1.467 -0.447
C 2.080 -1.083 0.769
C -1.356 1.196 1.793
C 0.701 -1.133 0.905
C -2.189 0.576 0.776
O 4.750 -0.947 0.353
O -2.583 -1.615 -1.948

CCS(=O)(=O)c1cncc(C(=O)NC)c1, C9H12N2O3S:

Frequencies (harmonic, cm-1): 27, 43, 66, 74, 90, 102, 124, 177, 208, 216, 224, 267, 282, 299, 343, 368, 403, 430, 431, 470, 514, 551, 563, 656, 710, 736, 766, 772, 794, 892, 938, 968, 996, 1006, 1037, 1042, 1061, 1087, 1127, 1157, 1162, 1177, 1188, 1219, 1258, 1270, 1314, 1316, 1338, 1379, 1420, 1447, 1455, 1458, 1464, 1492, 1505, 1513, 1518, 1568, 1608, 1636, 1741, 3053, 3054, 3062, 3118, 3130, 3132, 3146, 3163, 3188, 3198, 3203, 3660
Zero-point energy: 5.739 eV
Entropy at 298.15 K (vibrations below 60 cm^-1 counted as 60): 525.1 J/(mol K)
Rotational constants (GHz): 0.948, 0.314, 0.276

27
CCS(=O)(=O)c1cncc(C(=O)NC)c1 C9H12N2O3S
N -1.654 -2.128 -1.078
H -0.248 -2.265 -2.585
C 0.129 -0.394 0.213
H 0.837 0.282 0.672
H -1.215 -0.144 4.945
H 2.410 0.875 -3.564
C 0.420 -0.939 -1.030
H -2.890 -1.844 0.551
H -1.712 1.390 4.236
N -0.559 0.213 2.972
O 2.371 -1.689 -2.563
O -2.716 -0.183 2.430
C -0.897 0.676 4.303
H 1.685 2.393 -1.686
H 0.395 -0.021 2.768
H 0.028 1.792 -1.834
C -1.936 -1.590 0.109
C 1.483 0.708 -3.014
H 0.747 2.717 -3.148
C -1.533 -0.219 2.136
C -1.080 -0.735 0.806
H -0.027 1.160 4.736
S 1.940 -0.536 -1.832
C 0.953 1.979 -2.376
H 0.766 0.237 -3.687
C -0.484 -1.808 -1.633
O 2.787 0.072 -0.846